Bond strengths, calculated (gas phase, 298.15 K, ±0.5 kcal/mol)

C#CC(=C)COC=CC=C:

{"bond": "C-C", "radicals_formed": "[C]#C + C=[C]COC=CC=C", "bond_dissociation_enthalpy_kcal_per_mol": 136.7}
{"bond": "C-H", "radicals_formed": "[C]#CC(=C)COC=CC=C + [H]", "bond_dissociation_enthalpy_kcal_per_mol": 130.9}
{"bond": "C-C", "radicals_formed": "[CH]=COCC(=C)C#C + [CH]=C", "bond_dissociation_enthalpy_kcal_per_mol": 117.0}
{"bond": "C-H", "radicals_formed": "[CH]=C(C#C)COC=CC=C + [H]", "bond_dissociation_enthalpy_kcal_per_mol": 113.9}
{"bond": "C-H", "radicals_formed": "[CH]=CC=COCC(=C)C#C + [H]", "bond_dissociation_enthalpy_kcal_per_mol": 111.9}
{"bond": "C-H", "radicals_formed": "C#CC(=C)CO[C]=CC=C + [H]", "bond_dissociation_enthalpy_kcal_per_mol": 110.5}
{"bond": "C-H", "radicals_formed": "C#CC(=C)COC=C[C]=C + [H]", "bond_dissociation_enthalpy_kcal_per_mol": 104.6}
{"bond": "C-H", "radicals_formed": "C#CC(=C)COC=[C]C=C + [H]", "bond_dissociation_enthalpy_kcal_per_mol": 104.2}
{"bond": "C-O", "radicals_formed": "C#CC(=C)C[O] + [CH]=CC=C", "bond_dissociation_enthalpy_kcal_per_mol": 100.8}
{"bond": "C-C", "radicals_formed": "C#C[C]=C + [CH2]OC=CC=C", "bond_dissociation_enthalpy_kcal_per_mol": 89.7}
{"bond": "C-H", "radicals_formed": "C#CC(=C)[CH]OC=CC=C + [H]", "bond_dissociation_enthalpy_kcal_per_mol": 84.1}
{"bond": "C-O", "radicals_formed": "C#CC([CH2])=C + C=CC=C[O]", "bond_dissociation_enthalpy_kcal_per_mol": 42.5}

C#CC(=C)COC=CS(C)(=O)=O:

{"bond": "C-C", "radicals_formed": "[C]#C + C=[C]COC=CS(C)(=O)=O", "bond_dissociation_enthalpy_kcal_per_mol": 136.5}
{"bond": "C-H", "radicals_formed": "[C]#CC(=C)COC=CS(C)(=O)=O + [H]", "bond_dissociation_enthalpy_kcal_per_mol": 131.5}
{"bond": "C-H", "radicals_formed": "[CH]=C(C#C)COC=CS(C)(=O)=O + [H]", "bond_dissociation_enthalpy_kcal_per_mol": 114.1}
{"bond": "C-H", "radicals_formed": "C#CC(=C)COC=[C]S(C)(=O)=O + [H]", "bond_dissociation_enthalpy_kcal_per_mol": 113.3}
{"bond": "C-H", "radicals_formed": "C#CC(=C)CO[C]=CS(C)(=O)=O + [H]", "bond_dissociation_enthalpy_kcal_per_mol": 109.8}
{"bond": "C-H", "radicals_formed": "C#CC(=C)COC=CS([CH2])(=O)=O + [H]", "bond_dissociation_enthalpy_kcal_per_mol": 103.9}
{"bond": "C-O", "radicals_formed": "C#CC(=C)C[O] + [CH]=CS(C)(=O)=O", "bond_dissociation_enthalpy_kcal_per_mol": 102.4}
{"bond": "C-C", "radicals_formed": "C#C[C]=C + [CH2]OC=CS(C)(=O)=O", "bond_dissociation_enthalpy_kcal_per_mol": 90.6}
{"bond": "C-H", "radicals_formed": "C#CC(=C)[CH]OC=CS(C)(=O)=O + [H]", "bond_dissociation_enthalpy_kcal_per_mol": 85.6}
{"bond": "C-S", "radicals_formed": "[CH]=COCC(=C)C#C + C[S](=O)=O", "bond_dissociation_enthalpy_kcal_per_mol": 83.9}
{"bond": "C-S", "radicals_formed": "C#CC(=C)COC=C[S](=O)=O + [CH3]", "bond_dissociation_enthalpy_kcal_per_mol": 72.3}
{"bond": "C-O", "radicals_formed": "C#CC([CH2])=C + CS(=O)(=O)C=C[O]", "bond_dissociation_enthalpy_kcal_per_mol": 58.0}

C#CC=COCC(=C)C(=C)C:

{"bond": "C-C", "radicals_formed": "[C]#C + [CH]=COCC(=C)C(=C)C", "bond_dissociation_enthalpy_kcal_per_mol": 139.5}
{"bond": "C-H", "radicals_formed": "[C]#CC=COCC(=C)C(=C)C + [H]", "bond_dissociation_enthalpy_kcal_per_mol": 125.7}
{"bond": "C-H", "radicals_formed": "[CH]=C(COC=CC#C)C(=C)C + [H]", "bond_dissociation_enthalpy_kcal_per_mol": 111.9}
{"bond": "C-C", "radicals_formed": "C#CC=COC[C]=C + C=[C]C", "bond_dissociation_enthalpy_kcal_per_mol": 111.1}
{"bond": "C-H", "radicals_formed": "[CH]=C(C)C(=C)COC=CC#C + [H]", "bond_dissociation_enthalpy_kcal_per_mol": 110.8}
{"bond": "C-H", "radicals_formed": "C#CC=[C]OCC(=C)C(=C)C + [H]", "bond_dissociation_enthalpy_kcal_per_mol": 110.4}
{"bond": "C-O", "radicals_formed": "[CH]=CC#C + C=C(C)C(=C)C[O]", "bond_dissociation_enthalpy_kcal_per_mol": 102.7}
{"bond": "C-H", "radicals_formed": "C#C[C]=COCC(=C)C(=C)C + [H]", "bond_dissociation_enthalpy_kcal_per_mol": 102.4}
{"bond": "C-C", "radicals_formed": "C#CC=COCC(=C)[C]=C + [CH3]", "bond_dissociation_enthalpy_kcal_per_mol": 92.9}
{"bond": "C-H", "radicals_formed": "C#CC=COCC(=C)C([CH2])=C + [H]", "bond_dissociation_enthalpy_kcal_per_mol": 90.8}
{"bond": "C-C", "radicals_formed": "C#CC=CO[CH2] + C=[C]C(=C)C", "bond_dissociation_enthalpy_kcal_per_mol": 90.5}
{"bond": "C-H", "radicals_formed": "C#CC=CO[CH]C(=C)C(=C)C + [H]", "bond_dissociation_enthalpy_kcal_per_mol": 85.6}
{"bond": "C-O", "radicals_formed": "C#CC=C[O] + [CH2]C(=C)C(=C)C", "bond_dissociation_enthalpy_kcal_per_mol": 46.8}

C#CC=COCC(=C)CC(=O)O:

{"bond": "C-C", "radicals_formed": "[C]#C + [CH]=COCC(=C)CC(=O)O", "bond_dissociation_enthalpy_kcal_per_mol": 141.0}
{"bond": "C-H", "radicals_formed": "[C]#CC=COCC(=C)CC(=O)O + [H]", "bond_dissociation_enthalpy_kcal_per_mol": 125.5}
{"bond": "C-H", "radicals_formed": "[CH]=C(COC=CC#C)CC(=O)O + [H]", "bond_dissociation_enthalpy_kcal_per_mol": 112.6}
{"bond": "O-H", "radicals_formed": "C#CC=COCC(=C)CC([O])=O + [H]", "bond_dissociation_enthalpy_kcal_per_mol": 110.1}
{"bond": "C-H", "radicals_formed": "C#CC=[C]OCC(=C)CC(=O)O + [H]", "bond_dissociation_enthalpy_kcal_per_mol": 109.4}
{"bond": "C-O", "radicals_formed": "C#CC=COCC(=C)C[C]=O + [OH]", "bond_dissociation_enthalpy_kcal_per_mol": 109.2}
{"bond": "C-O", "radicals_formed": "[CH]=CC#C + C=C(C[O])CC(=O)O", "bond_dissociation_enthalpy_kcal_per_mol": 102.7}
{"bond": "C-H", "radicals_formed": "C#C[C]=COCC(=C)CC(=O)O + [H]", "bond_dissociation_enthalpy_kcal_per_mol": 102.6}
{"bond": "C-C", "radicals_formed": "C#CC=CO[CH2] + C=[C]CC(=O)O", "bond_dissociation_enthalpy_kcal_per_mol": 99.1}
{"bond": "C-C", "radicals_formed": "C#CC=COC[C]=C + [CH2]C(=O)O", "bond_dissociation_enthalpy_kcal_per_mol": 96.7}
{"bond": "C-H", "radicals_formed": "C#CC=CO[CH]C(=C)CC(=O)O + [H]", "bond_dissociation_enthalpy_kcal_per_mol": 85.2}
{"bond": "C-H", "radicals_formed": "C#CC=COCC(=C)[CH]C(=O)O + [H]", "bond_dissociation_enthalpy_kcal_per_mol": 83.4}
{"bond": "C-C", "radicals_formed": "C#CC=COCC([CH2])=C + O=[C]O", "bond_dissociation_enthalpy_kcal_per_mol": 79.8}
{"bond": "C-O", "radicals_formed": "C#CC=C[O] + [CH2]C(=C)CC(=O)O", "bond_dissociation_enthalpy_kcal_per_mol": 46.5}

C#CC=COCC(=C)CO:

{"bond": "C-C", "radicals_formed": "[C]#C + [CH]=COCC(=C)CO", "bond_dissociation_enthalpy_kcal_per_mol": 139.6}
{"bond": "C-H", "radicals_formed": "[C]#CC=COCC(=C)CO + [H]", "bond_dissociation_enthalpy_kcal_per_mol": 126.1}
{"bond": "C-H", "radicals_formed": "[CH]=C(CO)COC=CC#C + [H]", "bond_dissociation_enthalpy_kcal_per_mol": 111.9}
{"bond": "C-H", "radicals_formed": "C#CC=[C]OCC(=C)CO + [H]", "bond_dissociation_enthalpy_kcal_per_mol": 109.1}
{"bond": "O-H", "radicals_formed": "C#CC=COCC(=C)C[O] + [H]", "bond_dissociation_enthalpy_kcal_per_mol": 105.4}
{"bond": "C-O", "radicals_formed": "[CH]=CC#C + C=C(C[O])CO", "bond_dissociation_enthalpy_kcal_per_mol": 103.2}
{"bond": "C-H", "radicals_formed": "C#C[C]=COCC(=C)CO + [H]", "bond_dissociation_enthalpy_kcal_per_mol": 102.5}
{"bond": "C-C", "radicals_formed": "C#CC=CO[CH2] + C=[C]CO", "bond_dissociation_enthalpy_kcal_per_mol": 98.5}
{"bond": "C-C", "radicals_formed": "C#CC=COC[C]=C + [CH2]O", "bond_dissociation_enthalpy_kcal_per_mol": 97.2}
{"bond": "C-H", "radicals_formed": "C#CC=CO[CH]C(=C)CO + [H]", "bond_dissociation_enthalpy_kcal_per_mol": 84.9}
{"bond": "C-H", "radicals_formed": "C#CC=COCC(=C)[CH]O + [H]", "bond_dissociation_enthalpy_kcal_per_mol": 81.7}
{"bond": "C-O", "radicals_formed": "C#CC=COCC([CH2])=C + [OH]", "bond_dissociation_enthalpy_kcal_per_mol": 81.0}
{"bond": "C-O", "radicals_formed": "C#CC=C[O] + [CH2]C(=C)CO", "bond_dissociation_enthalpy_kcal_per_mol": 45.7}

C#CC=COCC(=C)S(C)(=O)=O:

{"bond": "C-C", "radicals_formed": "[C]#C + [CH]=COCC(=C)S(C)(=O)=O", "bond_dissociation_enthalpy_kcal_per_mol": 139.3}
{"bond": "C-H", "radicals_formed": "[C]#CC=COCC(=C)S(C)(=O)=O + [H]", "bond_dissociation_enthalpy_kcal_per_mol": 126.2}
{"bond": "C-H", "radicals_formed": "[CH]=C(COC=CC#C)S(C)(=O)=O + [H]", "bond_dissociation_enthalpy_kcal_per_mol": 111.5}
{"bond": "C-H", "radicals_formed": "C#CC=[C]OCC(=C)S(C)(=O)=O + [H]", "bond_dissociation_enthalpy_kcal_per_mol": 110.0}
{"bond": "C-H", "radicals_formed": "C#CC=COCC(=C)S([CH2])(=O)=O + [H]", "bond_dissociation_enthalpy_kcal_per_mol": 104.7}
{"bond": "C-O", "radicals_formed": "[CH]=CC#C + C=C(C[O])S(C)(=O)=O", "bond_dissociation_enthalpy_kcal_per_mol": 103.2}
{"bond": "C-H", "radicals_formed": "C#C[C]=COCC(=C)S(C)(=O)=O + [H]", "bond_dissociation_enthalpy_kcal_per_mol": 102.4}
{"bond": "C-C", "radicals_formed": "C#CC=CO[CH2] + C=[C]S(C)(=O)=O", "bond_dissociation_enthalpy_kcal_per_mol": 100.7}
{"bond": "C-H", "radicals_formed": "C#CC=CO[CH]C(=C)S(C)(=O)=O + [H]", "bond_dissociation_enthalpy_kcal_per_mol": 84.3}
{"bond": "C-S", "radicals_formed": "C#CC=COC[C]=C + C[S](=O)=O", "bond_dissociation_enthalpy_kcal_per_mol": 80.0}
{"bond": "C-S", "radicals_formed": "C#CC=COCC(=C)[S](=O)=O + [CH3]", "bond_dissociation_enthalpy_kcal_per_mol": 72.8}
{"bond": "C-O", "radicals_formed": "C#CC=C[O] + [CH2]C(=C)S(C)(=O)=O", "bond_dissociation_enthalpy_kcal_per_mol": 45.2}

C#CC=COCC(=C)SC:

{"bond": "C-C", "radicals_formed": "[C]#C + [CH]=COCC(=C)SC", "bond_dissociation_enthalpy_kcal_per_mol": 139.1}
{"bond": "C-H", "radicals_formed": "[C]#CC=COCC(=C)SC + [H]", "bond_dissociation_enthalpy_kcal_per_mol": 125.6}
{"bond": "C-H", "radicals_formed": "[CH]=C(COC=CC#C)SC + [H]", "bond_dissociation_enthalpy_kcal_per_mol": 110.3}
{"bond": "C-H", "radicals_formed": "C#CC=[C]OCC(=C)SC + [H]", "bond_dissociation_enthalpy_kcal_per_mol": 109.7}
{"bond": "C-O", "radicals_formed": "[CH]=CC#C + C=C(C[O])SC", "bond_dissociation_enthalpy_kcal_per_mol": 102.8}
{"bond": "C-H", "radicals_formed": "C#C[C]=COCC(=C)SC + [H]", "bond_dissociation_enthalpy_kcal_per_mol": 101.8}
{"bond": "C-H", "radicals_formed": "C#CC=COCC(=C)S[CH2] + [H]", "bond_dissociation_enthalpy_kcal_per_mol": 94.0}
{"bond": "C-C", "radicals_formed": "C#CC=CO[CH2] + C=[C]SC", "bond_dissociation_enthalpy_kcal_per_mol": 91.1}
{"bond": "C-H", "radicals_formed": "C#CC=CO[CH]C(=C)SC + [H]", "bond_dissociation_enthalpy_kcal_per_mol": 83.9}
{"bond": "C-S", "radicals_formed": "C#CC=COC[C]=C + C[S]", "bond_dissociation_enthalpy_kcal_per_mol": 83.0}
{"bond": "C-S", "radicals_formed": "C#CC=COCC(=C)[S] + [CH3]", "bond_dissociation_enthalpy_kcal_per_mol": 66.1}
{"bond": "C-O", "radicals_formed": "C#CC=C[O] + [CH2]C(=C)SC", "bond_dissociation_enthalpy_kcal_per_mol": 44.3}

C#CC=COCC(=C)c1cccs1:

{"bond": "C-C", "radicals_formed": "[C]#C + [CH]=COCC(=C)c1cccs1", "bond_dissociation_enthalpy_kcal_per_mol": 140.4}
{"bond": "C-H", "radicals_formed": "[C]#CC=COCC(=C)c1cccs1 + [H]", "bond_dissociation_enthalpy_kcal_per_mol": 126.0}
{"bond": "C-C", "radicals_formed": "C#CC=COC[C]=C + [c]1cccs1", "bond_dissociation_enthalpy_kcal_per_mol": 120.7}
{"bond": "C-H", "radicals_formed": "C#CC=COCC(=C)c1cc[c]s1 + [H]", "bond_dissociation_enthalpy_kcal_per_mol": 117.6}
{"bond": "C-H", "radicals_formed": "C#CC=COCC(=C)c1c[c]cs1 + [H]", "bond_dissociation_enthalpy_kcal_per_mol": 115.6}
{"bond": "C-H", "radicals_formed": "C#CC=COCC(=C)c1[c]ccs1 + [H]", "bond_dissociation_enthalpy_kcal_per_mol": 115.5}
{"bond": "C-H", "radicals_formed": "[CH]=C(COC=CC#C)c1cccs1 + [H]", "bond_dissociation_enthalpy_kcal_per_mol": 112.7}
{"bond": "C-H", "radicals_formed": "C#CC=[C]OCC(=C)c1cccs1 + [H]", "bond_dissociation_enthalpy_kcal_per_mol": 109.7}
{"bond": "C-O", "radicals_formed": "[CH]=CC#C + C=C(C[O])c1cccs1", "bond_dissociation_enthalpy_kcal_per_mol": 102.9}
{"bond": "C-H", "radicals_formed": "C#C[C]=COCC(=C)c1cccs1 + [H]", "bond_dissociation_enthalpy_kcal_per_mol": 102.4}
{"bond": "C-C", "radicals_formed": "C#CC=CO[CH2] + C=[C]c1cccs1", "bond_dissociation_enthalpy_kcal_per_mol": 90.4}
{"bond": "C-H", "radicals_formed": "C#CC=CO[CH]C(=C)c1cccs1 + [H]", "bond_dissociation_enthalpy_kcal_per_mol": 84.8}
{"bond": "C-O", "radicals_formed": "C#CC=C[O] + [CH2]C(=C)c1cccs1", "bond_dissociation_enthalpy_kcal_per_mol": 45.6}